**Bond dissociation enthalpies, calculated (isolated molecules, 298.15 K, from a machine-learned potential, ±0.02 eV)**

CC(=O)NCCc1cccc(N)c1

bond: radicals formed; bond dissociation enthalpy (eV)
- C-C: [CH3] + Nc1cccc(CCN[C]=O)c1; 3.837
- C-N: C[C]=O + [NH]CCc1cccc(N)c1; 4.243
- C-N: CC([NH])=O + [CH2]Cc1cccc(N)c1; 4.239
- C-C: [CH2]NC(C)=O + [CH2]c1cccc(N)c1; 3.166
- C-C: [CH2]CNC(C)=O + Nc1c[c]ccc1; 4.547
- C-N: CC(=O)NCCc1c[c]ccc1 + [NH2]; 4.525
- C-H: [CH2]C(=O)NCCc1cccc(N)c1 + [H]; 4.264
- N-H: CC(=O)[N]CCc1cccc(N)c1 + [H]; 4.704
- C-H: CC(=O)N[CH]Cc1cccc(N)c1 + [H]; 4.055
- C-H: CC(=O)NC[CH]c1cccc(N)c1 + [H]; 3.920
- C-H: CC(=O)NCCc1[c]ccc(N)c1 + [H]; 4.922
- C-H: CC(=O)NCCc1c[c]cc(N)c1 + [H]; 4.873
- C-H: CC(=O)NCCc1cc[c]c(N)c1 + [H]; 4.921
- N-H: CC(=O)NCCc1cccc([NH])c1 + [H]; 3.957
- C-H: CC(=O)NCCc1[c]c(N)ccc1 + [H]; 4.915

COCC(=O)C(=O)C(C)=O

- C-O: [CH3] + CC(=O)C(=O)C(=O)C[O]; 3.657
- C-O: C[O] + [CH2]C(=O)C(=O)C(C)=O; 3.340
- C-C: [CH2]OC + CC(=O)C(=O)[C]=O; 3.036
- C-C: COC[C]=O + CC(=O)[C]=O; 2.992
- C-C: COCC(=O)[C]=O + C[C]=O; 2.973
- C-C: COCC(=O)C(=O)[C]=O + [CH3]; 3.365
- C-H: [CH2]OCC(=O)C(=O)C(C)=O + [H]; 4.228
- C-H: CO[CH]C(=O)C(=O)C(C)=O + [H]; 3.593
- C-H: [CH2]C(=O)C(=O)C(=O)COC + [H]; 4.139